# Vibrations, calculated (gas phase, harmonic)

## FC(F)(F)Oc1cccc(-c2ccco2)c1, C11H7F3O2

Frequencies (harmonic, cm-1): 16, 29, 64, 80, 114, 171, 226, 274, 290, 342, 372, 431, 456, 464, 533, 574, 604, 626, 636, 684, 695, 699, 714, 749, 799, 821, 849, 877, 882, 900, 915, 924, 972, 995, 1016, 1037, 1083, 1111, 1116, 1183, 1191, 1209, 1237, 1254, 1260, 1297, 1320, 1329, 1362, 1415, 1490, 1511, 1549, 1622, 1646, 1663, 3198, 3218, 3224, 3238, 3260, 3271, 3294
Zero-point energy: 421 kJ/mol
Entropy at 298.15 K (vibrations below 60 cm^-1 counted as 60): 474.3 J/(mol K)
Rotational constants (GHz): 1.012, 0.301, 0.242

## FC(F)(F)Oc1cccc(Br)c1, C7H4BrF3O

Frequencies (harmonic, cm-1): 18, 84, 121, 161, 176, 227, 306, 357, 387, 433, 452, 531, 563, 626, 644, 668, 687, 736, 784, 839, 886, 903, 968, 990, 1016, 1094, 1123, 1194, 1214, 1244, 1255, 1291, 1326, 1341, 1474, 1512, 1633, 1642, 3200, 3221, 3223, 3243
Zero-point energy: 262 kJ/mol
Entropy at 298.15 K (vibrations below 60 cm^-1 counted as 60): 427.1 J/(mol K)
Rotational constants (GHz): 1.875, 0.268, 0.245

## FC(F)(F)c1cccc(C2CC2)c1, C10H9F3

Frequencies (harmonic, cm-1): 8, 61, 113, 116, 166, 228, 316, 335, 354, 383, 406, 468, 538, 540, 592, 656, 664, 714, 738, 791, 808, 834, 852, 902, 925, 939, 945, 998, 1016, 1054, 1078, 1079, 1098, 1116, 1132, 1175, 1190, 1203, 1207, 1211, 1248, 1307, 1351, 1359, 1425, 1478, 1481, 1512, 1537, 1642, 1664, 3146, 3148, 3172, 3178, 3190, 3200, 3219, 3232, 3246
Zero-point energy: 441 kJ/mol
Entropy at 298.15 K (vibrations below 60 cm^-1 counted as 60): 435.8 J/(mol K)
Rotational constants (GHz): 1.341, 0.522, 0.415

## FC(F)(F)c1cccc(Cc2ccccc2)c1, C14H11F3

Frequencies (harmonic, cm-1): 8, 9, 21, 58, 123, 144, 191, 236, 266, 327, 347, 348, 410, 419, 447, 467, 507, 558, 588, 593, 629, 659, 674, 711, 716, 748, 775, 806, 837, 859, 891, 909, 932, 940, 949, 988, 1003, 1006, 1018, 1019, 1050, 1095, 1098, 1118, 1172, 1175, 1186, 1193, 1200, 1209, 1222, 1230, 1307, 1336, 1342, 1350, 1364, 1369, 1480, 1484, 1492, 1529, 1533, 1633, 1645, 1653, 1663, 3042, 3088, 3169, 3170, 3176, 3187, 3187, 3196, 3200, 3208, 3219
Zero-point energy: 563 kJ/mol
Entropy at 298.15 K (vibrations below 60 cm^-1 counted as 60): 495.8 J/(mol K)
Rotational constants (GHz): 1.142, 0.209, 0.199

## FC(F)(F)c1cccc(Cl)c1, C7H4ClF3

Frequencies (harmonic, cm-1): 4, 121, 148, 192, 283, 325, 344, 396, 444, 450, 516, 588, 630, 660, 709, 725, 809, 832, 912, 935, 1001, 1017, 1093, 1107, 1136, 1184, 1188, 1213, 1298, 1338, 1356, 1463, 1520, 1631, 1654, 3200, 3216, 3220, 3223
Zero-point energy: 252 kJ/mol
Entropy at 298.15 K (vibrations below 60 cm^-1 counted as 60): 397.7 J/(mol K)
Rotational constants (GHz): 1.832, 0.564, 0.466